**Calculated conformers (isolated molecules, atoms numbered as in the SMILES, hydrogens last, ±0.1 kcal/mol)**

COc1ccc(C(N)=O)cc1NC(C)=O

| conformer | shape | relative energy (kcal/mol) |
| --- | --- | --- |
| 1 | C1-O2-C3-C4 0°; C5-C6-C7-N8 169°; C6-C7-N8-H21 -16°; C10-C11-N12-C13 9°; C11-N12-C13-C14 175° | 0.00 |
| 2 | C1-O2-C3-C4 -1°; C5-C6-C7-N8 22°; C6-C7-N8-H21 171°; C10-C11-N12-C13 7°; C11-N12-C13-C14 177° | 2.29 |
| 3 | C1-O2-C3-C4 0°; C5-C6-C7-N8 -23°; C6-C7-N8-H21 -25°; C10-C11-N12-C13 -8°; C11-N12-C13-C14 -176° | 2.31 |
| 4 | C1-O2-C3-C4 0°; C5-C6-C7-N8 -22°; C6-C7-N8-H21 -24°; C10-C11-N12-C13 -6°; C11-N12-C13-C14 -178° | 2.36 |
| 5 | C1-O2-C3-C4 -1°; C5-C6-C7-N8 18°; C6-C7-N8-H21 23°; C10-C11-N12-C13 -38°; C11-N12-C13-C14 3° | 4.28 |

COc1ccc([C@H](N)CO)c(C)c1

| conformer | shape | relative energy (kcal/mol) |
| --- | --- | --- |
| 1 | C1-O2-C3-C4 179°; C5-C6-C7-N8 36°; C6-C7-N8-H20 -53°; C6-C7-C9-O10 -175°; C7-C9-O10-H24 -40°; hydrogen bond O10-H···N8 2.22 Å | 0.00 |
| 2 | C1-O2-C3-C4 1°; C5-C6-C7-N8 34°; C6-C7-N8-H20 164°; C6-C7-C9-O10 177°; C7-C9-O10-H24 -78° | 0.76 |
| 3 | C1-O2-C3-C4 0°; C5-C6-C7-N8 41°; C6-C7-N8-H20 56°; C6-C7-C9-O10 -60°; C7-C9-O10-H24 64° | 0.87 |
| 4 | C1-O2-C3-C4 1°; C5-C6-C7-N8 31°; C6-C7-N8-H20 70°; C6-C7-C9-O10 -178°; C7-C9-O10-H24 73° | 0.88 |
| 5 | C1-O2-C3-C4 -178°; C5-C6-C7-N8 43°; C6-C7-N8-H20 173°; C6-C7-C9-O10 -60°; C7-C9-O10-H24 63° | 1.00 |

COc1ccc([C@](O)(NC(=O)O)c2cccc(O)c2)c(C)n1

| conformer | shape | relative energy (kcal/mol) |
| --- | --- | --- |
| 1 | C1-O2-C3-C4 -179°; C5-C6-C7-O8 130°; C6-C7-O8-H28 -64°; C6-C7-N9-C10 77°; C7-N9-C10-O11 -9°; hydrogen bond O8-H···O11 2.02 Å | 0.00 |
| 2 | C1-O2-C3-C4 180°; C5-C6-C7-O8 7°; C6-C7-O8-H28 -175°; C6-C7-N9-C10 159°; C7-N9-C10-O11 10°; hydrogen bond O8-H···O11 2.01 Å | 0.30 |
| 3 | C1-O2-C3-C4 -180°; C5-C6-C7-O8 6°; C6-C7-O8-H28 -178°; C6-C7-N9-C10 159°; C7-N9-C10-O11 13°; hydrogen bond O8-H···O11 2.05 Å | 0.55 |
| 4 | C1-O2-C3-C4 -179°; C5-C6-C7-O8 -15°; C6-C7-O8-H28 -67°; C6-C7-N9-C10 67°; C7-N9-C10-O11 6°; hydrogen bond O8-H···O11 2.00 Å | 1.29 |
| 5 | C1-O2-C3-C4 -180°; C5-C6-C7-O8 -132°; C6-C7-O8-H28 -178°; C6-C7-N9-C10 172°; C7-N9-C10-O11 178° | 3.09 |